# Computed proton affinity by substituent (gas phase, 298.15 K, machine-learned potential, ±2 kJ/mol)

substituent: molecule, product, proton affinity (kJ/mol)
methyl: CCC(=O)OC(=O)CCF, CCC(=O)OC(=[OH+])CCF, 834.0
H: CC(=O)OC(=O)CCF, CC(=O)OC(=[OH+])CCF, 827.9
chloromethyl: O=C(CCF)OC(=O)CCCl, O=C(CCCl)OC(=[OH+])CCF, 824.8
methylsulfonyl: CS(=O)(=O)CC(=O)OC(=O)CCF, CS(=O)(=O)CC(=O)OC(=[OH+])CCF, 812.4
nitro: O=C(CCF)OC(=O)C[N+](=O)[O-], O=C(C[N+](=O)[O-])OC(=[OH+])CCF, 786.5

amino: Nc1csc(Cc2ccccc2)n1, Nc1csc(Cc2ccccc2)[nH+]1, 949.5
acetyl: CC(=O)c1csc(Cc2ccccc2)n1, CC(=O)c1csc(Cc2ccccc2)[nH+]1, 939.6
aminomethyl: NCc1csc(Cc2ccccc2)n1, NCc1csc(Cc2ccccc2)[nH+]1, 973.3
hydroxymethyl: OCc1csc(Cc2ccccc2)n1, OCc1csc(Cc2ccccc2)[nH+]1, 958.3
hydroxy: Oc1csc(Cc2ccccc2)n1, Oc1csc(Cc2ccccc2)[nH+]1, 930.8